A relaxed molecule: computed positions (Å); atoms in the order of the SMILES, hydrogens last

atom x y z
C1 0.807 2.255 0.421
C2 1.213 0.807 0.361
O3 2.347 0.432 0.578
C4 0.166 -0.177 0.025
C5 -1.159 -0.095 -0.198
C6 -1.310 -1.585 -0.330
Cl7 -1.943 -2.156 -1.894
C8 0.235 -1.678 -0.146
H9 0.380 2.563 -0.533
H10 1.674 2.865 0.654
H11 0.042 2.395 1.184
H12 -1.878 0.709 -0.244
H13 -1.897 -2.072 0.443
H14 0.753 -2.012 -1.041
H15 0.572 -2.249 0.717

Bonds of each atom but hydrogen, with their lengths:
C1: C2 1.505, H9 1.090, H10 1.085, H11 1.089
C2: C1 1.505, O3 1.214, C4 1.476
O3: C2 1.214
C4: C2 1.476, C5 1.346, C8 1.512
C5: C4 1.346, C6 1.503, H12 1.080
C6: C5 1.503, Cl7 1.781, C8 1.559, H13 1.086
Cl7: C6 1.781
C8: C4 1.512, C6 1.559, H14 1.087, H15 1.088

Double bonds: C2=O3, C4=C5

C6 [C@@H]: H13, Cl7, C8 clockwise seen from C5

SMILES: CC(=O)C1=C[C@@H](Cl)C1